# Computed conformers (isolated molecules, atoms numbered as in the SMILES, hydrogens last, ±0.1 kcal/mol)

## COCNC(=O)c1cccc(CN)c1

conformer: shape, ΔE (kcal/mol)
1: C1-O2-C3-N4 -69°; O2-C3-N4-C5 103°; C3-N4-C5-O6 5°; N4-C5-C7-C8 26°; C10-C11-C12-N13 -44°, 0.00
2: C1-O2-C3-N4 70°; O2-C3-N4-C5 -102°; C3-N4-C5-O6 -5°; N4-C5-C7-C8 -25°; C10-C11-C12-N13 36°, 0.00
3: C1-O2-C3-N4 -70°; O2-C3-N4-C5 98°; C3-N4-C5-O6 4°; N4-C5-C7-C8 157°; C10-C11-C12-N13 -41°, 0.16
4: C1-O2-C3-N4 -70°; O2-C3-N4-C5 103°; C3-N4-C5-O6 5°; N4-C5-C7-C8 27°; C10-C11-C12-N13 100°, 0.24

## COCNC(=O)c1cccc(F)c1

1: C1-O2-C3-N4 -71°; O2-C3-N4-C5 102°; C3-N4-C5-O6 6°; N4-C5-C7-C8 25°, 0.00
2: C1-O2-C3-N4 -70°; O2-C3-N4-C5 101°; C3-N4-C5-O6 3°; N4-C5-C7-C8 23°, 0.01
3: C1-O2-C3-N4 180°; O2-C3-N4-C5 -180°; C3-N4-C5-O6 4°; N4-C5-C7-C8 -24°, 3.12
4: C1-O2-C3-N4 66°; O2-C3-N4-C5 99°; C3-N4-C5-O6 165°; N4-C5-C7-C8 146°, 3.25
5: C1-O2-C3-N4 -177°; O2-C3-N4-C5 100°; C3-N4-C5-O6 168°; N4-C5-C7-C8 141°, 3.63

## COCNC(=O)c1cccc(NC(C)=O)c1

1: C1-O2-C3-N4 -70°; O2-C3-N4-C5 99°; C3-N4-C5-O6 3°; N4-C5-C7-C8 159°; C10-C11-N12-C13 -174°, 0.00
2: C1-O2-C3-N4 -69°; O2-C3-N4-C5 102°; C3-N4-C5-O6 5°; N4-C5-C7-C8 -159°; C10-C11-N12-C13 168°, 0.16
3: C1-O2-C3-N4 70°; O2-C3-N4-C5 -102°; C3-N4-C5-O6 -5°; N4-C5-C7-C8 -23°; C10-C11-N12-C13 2°, 0.23
4: C1-O2-C3-N4 70°; O2-C3-N4-C5 -101°; C3-N4-C5-O6 -6°; N4-C5-C7-C8 -20°; C10-C11-N12-C13 -1°, 0.30

## COCNC(=O)c1cccc(OC(C)=O)c1

1: C1-O2-C3-N4 70°; O2-C3-N4-C5 -103°; C3-N4-C5-O6 -4°; N4-C5-C7-C8 -25°; C10-C11-O12-C13 64°, 0.00
2: C1-O2-C3-N4 70°; O2-C3-N4-C5 -102°; C3-N4-C5-O6 -5°; N4-C5-C7-C8 -24°; C10-C11-O12-C13 -59°, 0.07
3: C1-O2-C3-N4 -70°; O2-C3-N4-C5 98°; C3-N4-C5-O6 4°; N4-C5-C7-C8 159°; C10-C11-O12-C13 57°, 0.20
4: C1-O2-C3-N4 175°; O2-C3-N4-C5 -86°; C3-N4-C5-O6 -10°; N4-C5-C7-C8 -154°; C10-C11-O12-C13 130°, 1.30
5: C1-O2-C3-N4 66°; O2-C3-N4-C5 95°; C3-N4-C5-O6 2°; N4-C5-C7-C8 -151°; C10-C11-O12-C13 133°, 1.39

## COCNC(=O)c1cccc(S)c1

1: C1-O2-C3-N4 70°; O2-C3-N4-C5 -102°; C3-N4-C5-O6 -5°; N4-C5-C7-C8 -24°; C10-C11-S12-H23 -179°, 0.00
2: C1-O2-C3-N4 70°; O2-C3-N4-C5 -103°; C3-N4-C5-O6 -5°; N4-C5-C7-C8 -25°; C10-C11-S12-H23 3°, 0.32
3: C1-O2-C3-N4 70°; O2-C3-N4-C5 -104°; C3-N4-C5-O6 -5°; N4-C5-C7-C8 154°; C10-C11-S12-H23 -3°, 0.41
4: C1-O2-C3-N4 -180°; O2-C3-N4-C5 179°; C3-N4-C5-O6 4°; N4-C5-C7-C8 -21°; C10-C11-S12-H23 -177°, 3.17
5: C1-O2-C3-N4 -178°; O2-C3-N4-C5 -168°; C3-N4-C5-O6 3°; N4-C5-C7-C8 157°; C10-C11-S12-H23 -1°, 3.52

## COc1cccc(C(=O)NCC#N)c1

1: C1-O2-C3-C4 180°; C6-C7-C8-O9 157°; C7-C8-N10-C11 -173°; C8-N10-C11-C12 85°, 0.00
2: C1-O2-C3-C4 180°; C6-C7-C8-O9 -159°; C7-C8-N10-C11 175°; C8-N10-C11-C12 175°, 0.15
3: C1-O2-C3-C4 -179°; C6-C7-C8-O9 159°; C7-C8-N10-C11 177°; C8-N10-C11-C12 -112°, 0.22
4: C1-O2-C3-C4 0°; C6-C7-C8-O9 25°; C7-C8-N10-C11 173°; C8-N10-C11-C12 -88°, 0.75
5: C1-O2-C3-C4 -1°; C6-C7-C8-O9 23°; C7-C8-N10-C11 175°; C8-N10-C11-C12 174°, 0.88